Calculated vibrations of OC[C@H]1CO[C@@H](S)C1, C5H10O2S (gas phase, harmonic)

Harmonic vibrations (cm^-1): 36, 126, 178, 210, 260, 262, 297, 380, 405, 451, 644, 677, 770, 846, 862, 926, 954, 960, 1015, 1057, 1085, 1094, 1123, 1145, 1197, 1244, 1264, 1273, 1289, 1313, 1331, 1340, 1367, 1406, 1460, 1499, 1515, 1530, 2707, 3000, 3042, 3044, 3066, 3084, 3118, 3132, 3148, 3859
Zero-point energy: 94.3 kcal/mol
Entropy at 298.15 K (vibrations below 60 cm^-1 counted as 60): 382.2 J/(mol K)
Rotational constants (GHz): 2.856, 1.115, 1.017